# Bond dissociation enthalpy by substituent (computed, isolated molecules, 298.15 K, ±0.03 eV)

substituent,molecule,product,bond dissociation enthalpy (eV)
H,C[Si](C)(C)C(=O)CCC=O,[CH2]C(=O)[Si](C)(C)C + [CH2]C=O,3.358
trimethylsilyl,C[Si](C)(C)C(=O)CCC(=O)[Si](C)(C)C,[CH2]C(=O)[Si](C)(C)C + [CH2]C(=O)[Si](C)(C)C,3.385
allyl,C=CCC(=O)CCC(=O)[Si](C)(C)C,[CH2]C(=O)CC=C + [CH2]C(=O)[Si](C)(C)C,3.430
cyclobutyl,C[Si](C)(C)C(=O)CCC(=O)C1CCC1,[CH2]C(=O)[Si](C)(C)C + [CH2]C(=O)C1CCC1,3.457
trifluoromethoxy,C[Si](C)(C)C(=O)CCC(=O)OC(F)(F)F,[CH2]C(=O)[Si](C)(C)C + [CH2]C(=O)OC(F)(F)F,3.499